## Calculated geometry (isolated molecules, Å, at the energy minimum)

17
C4H9FN2O
H 1.5807 -1.4683 0.4307
O -2.7022 0.0366 -0.8614
H 1.2235 -0.4724 1.8440
C -0.5311 -0.1215 -0.3659
H 0.1925 1.9410 1.3264
H 0.2410 2.3924 -0.3787
H -1.4571 -1.7202 -1.4335
N 0.7089 0.3919 -0.0257
C -0.5923 -1.5578 -0.8009
H 0.3203 -1.8289 -1.3277
C 1.5616 -0.4489 0.8026
C 0.7225 1.7847 0.3812
H 1.7591 2.0939 0.4962
F -0.7095 -2.3884 0.3090
N -1.5440 0.6722 -0.3620
H -3.3469 0.7437 -0.8052
H 2.5729 -0.0501 0.7710
SMILES: CN(C)/C(CF)=N/O

17
C4H9FN2O
N 0.4574 -1.9255 0.1879
H 1.2221 1.7719 -0.5819
H 2.0254 -1.0154 1.6558
H -1.9592 -0.9375 -0.5703
H 2.3583 0.4006 0.6311
H -0.1610 2.1747 0.4529
H -0.3272 2.1550 -1.3125
C 0.5099 -0.6372 0.2365
F 1.0526 0.6939 2.1236
C 0.1480 1.6663 -0.4639
O -0.4404 -2.3957 -0.7877
C 1.5859 -0.1552 1.1610
N -0.2412 0.2658 -0.4858
H -2.0791 0.6211 -1.3924
C -1.6903 0.1078 -0.5146
H -0.3186 -3.3446 -0.7169
H -2.1427 0.5541 0.3772
SMILES: CN(C)/C(CF)=N\O

19
C7H5F3N2O2
C -0.5771 0.2542 -2.8590
C -0.1536 1.0849 1.1357
C -0.7779 0.6736 3.3395
F -1.0351 -0.6018 3.0367
C 0.6163 -0.0865 0.5529
F -0.3160 0.7356 4.5708
F -1.9548 1.3136 3.2987
N -0.4182 0.4895 -1.5568
H 1.3219 -2.2877 -3.4865
O 0.1243 1.2302 2.5199
C 0.8428 -1.5080 -2.9098
H 0.1646 2.0020 0.6458
C 0.4204 -0.3291 -0.9154
N 0.0092 -0.7042 -3.5749
C 1.0904 -1.3622 -1.5533
H 1.7612 -2.0051 -1.0047
H -1.2531 0.9100 -3.3899
H -1.2191 0.9700 0.9423
O 1.3538 -0.7790 1.2079
SMILES: O=C(COC(F)(F)F)c1ccncn1